Conformers, calculated (isolated molecules, atoms numbered as in the SMILES, hydrogens last, machine-learned potential, ±0.4 kJ/mol):

O=C(O[C@H]1CCCSC1)[C@H]1CC[C@@H]2c3sncc3[C@@H]2C1:

conformer: shape | energy above the lowest (kJ/mol)
1: O1-C2-O3-C4 0°; C2-O3-C4-C5 159°; O1-C2-C10-C11 -95° | 0.0
2: O1-C2-O3-C4 2°; C2-O3-C4-C5 82°; O1-C2-C10-C11 -103° | 0.0
3: O1-C2-O3-C4 -5°; C2-O3-C4-C5 166°; O1-C2-C10-C11 -17° | 1.2
4: O1-C2-O3-C4 2°; C2-O3-C4-C5 81°; O1-C2-C10-C11 -113° | 8.3
5: O1-C2-O3-C4 -1°; C2-O3-C4-C5 -65°; O1-C2-C10-C11 131° | 11.7

O=C(O[C@H]1CCCc2cncnc21)N1CCC[C@H]2CCC[C@H]21:

1: O1-C2-O3-C4 -4°; C2-O3-C4-C5 84°; O1-C2-N14-C15 9° | 0.0
2: O1-C2-O3-C4 -6°; C2-O3-C4-C5 91°; O1-C2-N14-C15 10° | 2.0
3: O1-C2-O3-C4 -2°; C2-O3-C4-C5 85°; O1-C2-N14-C15 -171° | 2.2
4: O1-C2-O3-C4 -15°; C2-O3-C4-C5 144°; O1-C2-N14-C15 9° | 3.2
5: O1-C2-O3-C4 -7°; C2-O3-C4-C5 87°; O1-C2-N14-C15 178° | 5.1